Geometry, computed (isolated molecules, Å, at the energy minimum)

**C#CC/C=C/C=C/C=C\Br, C9H9Br**

Rotational constants (GHz): 2.069, 0.255, 0.228

19
C9H9Br
C -0.742 0.068 0.700
C -2.459 -1.582 1.270
C 2.154 2.275 -0.594
H -2.852 -0.901 2.018
C 3.136 0.615 -2.434
C 2.696 1.370 -1.604
C -3.095 -2.753 1.153
C 0.966 1.735 0.151
H 1.880 3.218 -1.073
H 0.553 2.397 0.905
H -0.913 -1.809 -0.239
H 3.529 -0.044 -3.167
H -3.947 -3.025 1.754
H -1.152 0.734 1.453
C -1.315 -1.137 0.510
Br -2.602 -4.095 -0.071
H 0.815 -0.126 -0.802
C 0.403 0.536 -0.048
H 2.943 2.523 0.120

**C#CC/C=C/C=C\C=C/Br, C9H9Br**

Rotational constants (GHz): 2.891, 0.247, 0.228

19
C9H9Br
C 1.823 1.284 -2.757
C -0.373 -3.642 0.794
Br -1.273 -4.488 2.216
H -0.183 3.431 -1.502
H -0.686 2.629 0.832
H 1.256 3.492 -0.520
H 0.232 -1.983 -0.246
C -0.877 0.012 1.281
C -0.946 -1.323 1.469
C -0.177 0.693 0.210
C -0.327 -2.316 0.620
H -1.389 0.648 1.993
C -0.160 2.027 0.099
H 0.105 -4.341 0.130
H 2.335 0.685 -3.468
H -1.505 -1.694 2.317
C 1.247 1.977 -1.957
C 0.543 2.803 -0.980
H 0.354 0.107 -0.529